Heats of reaction, computed (isolated molecules, 298.15 K, from a machine-learned potential, ±3 kJ/mol)

| reaction | type | ΔH (kJ/mol) |
| --- | --- | --- |
| N#Cc1c[nH]c(CN)n1 + O (water) = NCc1nc(C(N)=O)c[nH]1 | addition of water to the C≡N bond | -94 |
| CC(=O)c1cccc(C(N)=O)n1 + CO (methanol) = COC(C)(O)c1cccc(C(N)=O)n1 | addition of methanol to the carbonyl group | -35 |
| O=[N+]([O-])c1nccc(Cl)n1 + O[N+](=O)[O-] (nitric acid) = O=[N+]([O-])c1cc(Cl)nc([N+](=O)[O-])n1 + O (water) | nitration of the aromatic ring with nitric acid | -93 |
| CC(C)(C)CC(=O)F + C (methane) = CC(C)C (isobutane) + CCC(=O)F | exchange of groups with methane | 15 |
| COc1cnccc1C1CC1 + O[N+](=O)[O-] (nitric acid) = COc1cnc([N+](=O)[O-])cc1C1CC1 + O (water) | nitration of the aromatic ring with nitric acid | -127 |
| C#Cc1cccc(C(N)=O)n1 + ClCl (chlorine) = C#Cc1nc(C(N)=O)ccc1Cl + Cl (hydrogen chloride) | chlorination of the aromatic ring | -114 |
| OCCSSCOc1ccccc1 + C (methane) = CCO (ethanol) + CSSCOc1ccccc1 | exchange of groups with methane | 20 |
| COCC(=O)NCC(F)(F)F + C (methane) = CCOC + O=CNCC(F)(F)F | exchange of groups with methane | 38 |
| COC1CC(C(N)=O)CCC1=O + ClCl (chlorine) = COC1(Cl)CC(C(N)=O)CCC1=O + Cl (hydrogen chloride) | chlorination of a saturated carbon | -135 |
| Fc1cc(F)c(S)cn1 + ClCl (chlorine) = Fc1cc(F)c(S)c(Cl)n1 + Cl (hydrogen chloride) | chlorination of the aromatic ring | -123 |
| CC(Br)C1CC1 + Cl (hydrogen chloride) = CC(Cl)C1CC1 + Br (hydrogen bromide) | exchange of bromine for chlorine | 9 |
| O=NC(S)CCCO = C=CCC(S)N=O + O (water) | loss of water | 38 |